# Conformers (computed, isolated molecules, atoms numbered as in the SMILES, hydrogens last, from a machine-learned potential, ±0.1 kcal/mol)

## CN(COc1nnno1)[C@@H]1CCC[C@@H]2OC[C@H](CCO)CC[C@@H]2C1

{"conformer": "1", "shape": "C1-N2-C3-O4 76°; N2-C3-O4-C5 -95°; C3-O4-C5-N6 -2°; C1-N2-C10-C11 -65°; C16-C17-C18-C19 83°", "delta_e_kcal_per_mol": 0.00}
{"conformer": "2", "shape": "C1-N2-C3-O4 63°; N2-C3-O4-C5 104°; C3-O4-C5-N6 4°; C1-N2-C10-C11 161°; C16-C17-C18-C19 -176°", "delta_e_kcal_per_mol": 0.74}
{"conformer": "3", "shape": "C1-N2-C3-O4 -74°; N2-C3-O4-C5 97°; C3-O4-C5-N6 1°; C1-N2-C10-C11 -161°; C16-C17-C18-C19 52°", "delta_e_kcal_per_mol": 2.03}
{"conformer": "4", "shape": "C1-N2-C3-O4 -131°; N2-C3-O4-C5 70°; C3-O4-C5-N6 11°; C1-N2-C10-C11 172°; C16-C17-C18-C19 56°", "delta_e_kcal_per_mol": 2.78}
{"conformer": "5", "shape": "C1-N2-C3-O4 69°; N2-C3-O4-C5 179°; C3-O4-C5-N6 -1°; C1-N2-C10-C11 72°; C16-C17-C18-C19 169°", "delta_e_kcal_per_mol": 3.46}

## CN(CP(C)C)[C@@H]1CCCC[C@@H]([Si](C)(C)C)CO1

{"conformer": "1", "shape": "C1-N2-C3-P4 -73°; N2-C3-P4-C5 -175°; C1-N2-C7-C8 60°; C11-C12-Si13-C14 175°", "delta_e_kcal_per_mol": 0.00}
{"conformer": "2", "shape": "C1-N2-C3-P4 -80°; N2-C3-P4-C5 -75°; C1-N2-C7-C8 -72°; C11-C12-Si13-C14 174°", "delta_e_kcal_per_mol": 1.11}
{"conformer": "3", "shape": "C1-N2-C3-P4 -111°; N2-C3-P4-C5 -52°; C1-N2-C7-C8 59°; C11-C12-Si13-C14 -65°", "delta_e_kcal_per_mol": 1.63}
{"conformer": "4", "shape": "C1-N2-C3-P4 81°; N2-C3-P4-C5 175°; C1-N2-C7-C8 -54°; C11-C12-Si13-C14 174°", "delta_e_kcal_per_mol": 1.75}
{"conformer": "5", "shape": "C1-N2-C3-P4 -65°; N2-C3-P4-C5 -163°; C1-N2-C7-C8 -59°; C11-C12-Si13-C14 -176°", "delta_e_kcal_per_mol": 3.24}

## CN(CP(C)C)[C@@H]1CCN[C@@H](C(F)(F)F)[C@H]1C(=O)Nc1cn[nH]c1

{"conformer": "1", "shape": "C1-N2-C3-P4 -81°; N2-C3-P4-C5 86°; C1-N2-C7-C8 -62°; N10-C11-C12-F13 -65°; C11-C16-C17-O18 29°; N2 on C7 axial; C12 on C11 equatorial; C17 on C16 axial; hydrogen bond N10-H···O18 2.23 Å", "delta_e_kcal_per_mol": 0.00}
{"conformer": "2", "shape": "C1-N2-C3-P4 63°; N2-C3-P4-C5 112°; C1-N2-C7-C8 -61°; N10-C11-C12-F13 -63°; C11-C16-C17-O18 -51°; N2 on C7 equatorial; C12 on C11 axial; C17 on C16 equatorial; hydrogen bond N19-H···N2 1.94 Å", "delta_e_kcal_per_mol": 1.34}
{"conformer": "3", "shape": "C1-N2-C3-P4 -163°; N2-C3-P4-C5 91°; C1-N2-C7-C8 71°; N10-C11-C12-F13 -175°; C11-C16-C17-O18 -156°; hydrogen bond N19-H···N10 2.00 Å", "delta_e_kcal_per_mol": 2.63}
{"conformer": "4", "shape": "C1-N2-C3-P4 -74°; N2-C3-P4-C5 -175°; C1-N2-C7-C8 -84°; N10-C11-C12-F13 73°; C11-C16-C17-O18 89°; N2 on C7 equatorial; C12 on C11 axial; C17 on C16 equatorial", "delta_e_kcal_per_mol": 2.92}
{"conformer": "5", "shape": "C1-N2-C3-P4 160°; N2-C3-P4-C5 -172°; C1-N2-C7-C8 -127°; N10-C11-C12-F13 73°; C11-C16-C17-O18 98°; N2 on C7 equatorial; C12 on C11 axial; C17 on C16 equatorial", "delta_e_kcal_per_mol": 5.16}

## CN(CP(C)C)[C@@H]1CCN[C@H](C(F)(F)F)[C@H]1C(=O)Nc1cn[nH]c1

{"conformer": "1", "shape": "C1-N2-C3-P4 -116°; N2-C3-P4-C5 62°; C1-N2-C7-C8 -77°; N10-C11-C12-F13 54°; C11-C16-C17-O18 55°; N2 on C7 equatorial; C12 on C11 equatorial; C17 on C16 equatorial", "delta_e_kcal_per_mol": 0.00}
{"conformer": "2", "shape": "C1-N2-C3-P4 78°; N2-C3-P4-C5 77°; C1-N2-C7-C8 -152°; N10-C11-C12-F13 52°; C11-C16-C17-O18 62°; N2 on C7 equatorial; C12 on C11 equatorial; C17 on C16 equatorial", "delta_e_kcal_per_mol": 2.16}
{"conformer": "3", "shape": "C1-N2-C3-P4 -78°; N2-C3-P4-C5 176°; C1-N2-C7-C8 -78°; N10-C11-C12-F13 177°; C11-C16-C17-O18 -11°; hydrogen bond N19-H···N2 1.90 Å", "delta_e_kcal_per_mol": 3.34}
{"conformer": "4", "shape": "C1-N2-C3-P4 -79°; N2-C3-P4-C5 175°; C1-N2-C7-C8 -78°; N10-C11-C12-F13 -68°; C11-C16-C17-O18 -15°; hydrogen bond N19-H···N2 1.88 Å", "delta_e_kcal_per_mol": 3.70}
{"conformer": "5", "shape": "C1-N2-C3-P4 -100°; N2-C3-P4-C5 -61°; C1-N2-C7-C8 -131°; N10-C11-C12-F13 54°; C11-C16-C17-O18 51°; N2 on C7 equatorial; C12 on C11 equatorial; C17 on C16 equatorial", "delta_e_kcal_per_mol": 5.64}

## CN(CP(C)C)c1c(S)cncc1NN

{"conformer": "1", "shape": "C1-N2-C3-P4 104°; N2-C3-P4-C5 -43°; C1-N2-C7-C8 90°; C7-C8-S9-H27 -164°; C12-C13-N14-N15 27°", "delta_e_kcal_per_mol": 0.00}
{"conformer": "2", "shape": "C1-N2-C3-P4 86°; N2-C3-P4-C5 -178°; C1-N2-C7-C8 -88°; C7-C8-S9-H27 -9°; C12-C13-N14-N15 24°", "delta_e_kcal_per_mol": 0.08}
{"conformer": "3", "shape": "C1-N2-C3-P4 143°; N2-C3-P4-C5 176°; C1-N2-C7-C8 66°; C7-C8-S9-H27 173°; C12-C13-N14-N15 39°", "delta_e_kcal_per_mol": 0.63}
{"conformer": "4", "shape": "C1-N2-C3-P4 -115°; N2-C3-P4-C5 73°; C1-N2-C7-C8 -81°; C7-C8-S9-H27 169°; C12-C13-N14-N15 -26°", "delta_e_kcal_per_mol": 0.75}
{"conformer": "5", "shape": "C1-N2-C3-P4 106°; N2-C3-P4-C5 60°; C1-N2-C7-C8 80°; C7-C8-S9-H27 -165°; C12-C13-N14-N15 -26°", "delta_e_kcal_per_mol": 1.91}

## CN(CP(C)C)c1cn[nH]c1

{"conformer": "1", "shape": "C1-N2-C3-P4 80°; N2-C3-P4-C5 177°; C1-N2-C7-C8 -179°", "delta_e_kcal_per_mol": 0.00}
{"conformer": "2", "shape": "C1-N2-C3-P4 144°; N2-C3-P4-C5 -172°; C1-N2-C7-C8 -24°", "delta_e_kcal_per_mol": 0.49}
{"conformer": "3", "shape": "C1-N2-C3-P4 107°; N2-C3-P4-C5 52°; C1-N2-C7-C8 171°", "delta_e_kcal_per_mol": 0.54}
{"conformer": "4", "shape": "C1-N2-C3-P4 -79°; N2-C3-P4-C5 -177°; C1-N2-C7-C8 7°", "delta_e_kcal_per_mol": 0.78}
{"conformer": "5", "shape": "C1-N2-C3-P4 138°; N2-C3-P4-C5 -173°; C1-N2-C7-C8 167°", "delta_e_kcal_per_mol": 0.96}